## Electron affinities of radicals (computed, isolated molecules, 298.15 K, machine-learned potential, ±1.9 kJ/mol)

| radical | anion | electron affinity (kJ/mol) |
| --- | --- | --- |
| C=CC(=O)[CH]C1CC1 | C=CC(=O)[CH-]C1CC1 | 170 |